Isomers, calculated (gas phase, 298.15 K)

C8H15NO (±0.8 kJ/mol)

isomer: ΔH relative to the lowest isomer listed (kJ/mol)
CO[C@@]12CC[C@H]1CCCN2: 42
CO[C@@]12CC[C@@H]1CCCN2: 0

C9H14N2O (±2 kJ/mol)

C[N+](C)([O-])CCc1ccncc1: 258
C=C(CC#N)CO/C=C\N(C)C: 233
C=C[C@@H](OC/C=C/C#N)N(C)C: 230
C=CC[C@@](N)(C#N)CCC(C)=O: 78
COCC[C@@H](N)c1ccncc1: 76
C=C(C)[C@@](N)(C#N)CCC(C)=O: 73
COC[C@@H](N)Cc1ccncc1: 71
N[C@@H](CCCO)c1ccncc1: 35
NCC[C@@H](N)Oc1ccccc1: 34
N[C@@H](CCO)Cc1ccncc1: 28
Nc1ccc([C@@H](N)CCO)cc1: 4
NCC[C@@H](O)c1ccc(N)cc1: 0

C12H12OS (±3 kJ/mol)

C#CCC(=C)CO/C=C\c1cccs1: 307
CC(=O)/C=C/C=C/C=C/c1cccs1: 105
COc1ccc(-c2ccc(C)cc2)s1: 34
COc1cc2ccccc2cc1SC: 0

C11H11FO3S (±1.1 kJ/mol)

C[S@@](=O)C(=O)/C=C/[C@@H](O)c1ccc(F)cc1: 6
C[S@@](=O)C(=O)/C=C/[C@H](O)c1ccc(F)cc1: 6
C[S@@](=O)C(=O)/C=C\[C@@H](O)c1ccc(F)cc1: 0
C[S@@](=O)C(=O)/C=C\[C@H](O)c1ccc(F)cc1: 0

C12H12O2 (±1 kJ/mol)

COC(=O)/C=C\C=C/c1ccccc1: 18
COC(=O)/C=C/C=C\c1ccccc1: 11
COC(=O)/C=C\C=C\c1ccccc1: 4
COC(=O)/C=C/C=C/c1ccccc1: 0

C10H8N2O2 (±3 kJ/mol)

C#C/C=N\Cc1ccc([N+](=O)[O-])cc1: 528
C#CC/N=C/c1ccc([N+](=O)[O-])cc1: 519
N#Cc1ccc(C/C=C/[N+](=O)[O-])cc1: 366
C/C(=C\[N+](=O)[O-])c1ccc(C#N)cc1: 361
N#CC/C=C/c1ccc([N+](=O)[O-])cc1: 358
C/C(=C\c1ccc(C#N)cc1)[N+](=O)[O-]: 349
N#CC[C@@](O)(C#N)Oc1ccccc1: 142
N#C/C=C/C(=O)OCc1ccncc1: 123
N#Cc1ccc([C@@](O)(C#N)CO)cc1: 110
N#Cc1ccc(CC(O)(O)C#N)cc1: 84
N#Cc1ccc(C/N=C/C(=O)O)cc1: 72
N#Cc1ccc(C(=O)CC(N)=O)cc1: 0

C7H11NO3 (±0.9 kJ/mol)

CC(=O)C/N=C\COC(C)=O: 10
CC(=O)C/N=C/COC(C)=O: 0

C9H17NO2 (±0.9 kJ/mol)

CC(C)[C@@H]1C[C@@H](N(C)C)C(=O)O1: 3
CC(C)[C@@H]1C[C@H](N(C)C)C(=O)O1: 0